**Geometry (computed, isolated molecules, Å, at the energy minimum)**

O=C(N[C@H]1C[C@@H](NC[C@@]23COCC[C@H]2CCN3)C1)c1cnns1, C15H23N5O2S

Rotational constants (GHz): 0.498, 0.111, 0.097

46
O=C(N[C@H]1C[C@@H](NC[C@@]23COCC[C@H]2CCN3)C1)c1cnns1 C15H23N5O2S
O -1.2267 1.6160 -1.5872
C -1.4617 2.8176 -1.5598
N -0.6709 3.7294 -0.9596
C 0.5404 3.3862 -0.2332
C 0.4218 2.3036 0.8645
C 1.5565 1.4886 0.1630
N 1.2408 0.1610 -0.3094
C 0.9437 -0.7649 0.7758
C 0.8670 -2.2084 0.2434
C 2.2735 -2.7722 0.1295
O 2.8633 -2.8291 1.4257
C 2.1476 -3.6492 2.3362
C 0.7006 -3.1962 2.5394
C 0.0731 -3.1335 1.1632
C -1.3691 -2.6859 0.9318
C -1.3433 -2.1826 -0.5341
N 0.0653 -2.3342 -0.9670
C 1.6040 2.5364 -0.9705
C -2.6844 3.3540 -2.2123
C -3.3061 4.5754 -2.1361
N -4.4421 4.6772 -2.8789
N -4.7275 3.5949 -3.5242
S -3.6102 2.3843 -3.2422
H -0.9237 4.6971 -1.0401
H 0.9389 4.3248 0.1427
H -0.5344 1.7856 0.8558
H 0.6321 2.6598 1.8711
H 2.4686 1.4410 0.7573
H 0.4175 0.2552 -0.8957
H 1.7526 -0.7030 1.5045
H 0.0158 -0.4980 1.3008
H 2.9205 -2.1329 -0.4687
H 2.2272 -3.7706 -0.3197
H 2.7117 -3.6159 3.2659
H 2.1461 -4.6840 1.9692
H 0.6734 -2.2236 3.0355
H 0.1884 -3.9127 3.1852
H 0.1743 -4.1277 0.7142
H -2.0759 -3.5012 1.0734
H -1.6519 -1.8843 1.6139
H -1.6833 -1.1434 -0.5875
H -1.9881 -2.7750 -1.1811
H 0.3218 -1.6517 -1.6675
H 2.5585 3.0349 -1.1220
H 1.2556 2.1307 -1.9169
H -3.0013 5.4265 -1.5478

O=C(N[C@H]1C[C@H](NC[C@@]23COCC[C@H]2CCN3)C1)c1cnns1, C15H23N5O2S

Rotational constants (GHz): 0.665, 0.078, 0.073

46
O=C(N[C@H]1C[C@H](NC[C@@]23COCC[C@H]2CCN3)C1)c1cnns1 C15H23N5O2S
O -1.1891 0.1545 4.4684
C -1.6510 -0.9650 4.3384
N -1.7966 -1.6008 3.1504
C -1.3867 -1.0143 1.9003
C -0.1052 -1.5257 1.2058
C -0.8545 -1.3941 -0.1420
N -0.6420 -0.0891 -0.7287
C 0.6171 0.0109 -1.4465
C 0.7335 1.4018 -2.0758
C 0.8974 2.4365 -0.9748
O 2.1290 2.2058 -0.3041
C 3.2668 2.3118 -1.1458
C 3.2396 1.3243 -2.3129
C 1.9239 1.5462 -3.0298
C 1.4916 0.7311 -4.2416
C -0.0531 0.9092 -4.2253
N -0.4255 1.5909 -2.9570
C -2.1808 -1.4169 0.6462
C -2.1205 -1.7376 5.5212
C -2.9986 -2.7870 5.6261
N -3.2081 -3.2233 6.8988
N -2.5336 -2.5634 7.7809
S -1.6110 -1.3532 7.0854
H -2.0483 -2.5738 3.1611
H -1.3539 0.0611 2.0370
H 0.8016 -0.9398 1.3348
H 0.0843 -2.5702 1.4560
H -0.7006 -2.2151 -0.8535
H -1.3879 0.1407 -1.3756
H 0.7086 -0.7651 -2.2217
H 1.4342 -0.1367 -0.7417
H 0.1188 2.3544 -0.2215
H 0.8865 3.4461 -1.4102
H 4.1254 2.1448 -0.4994
H 3.3285 3.3329 -1.5456
H 3.3235 0.2996 -1.9464
H 4.0950 1.5151 -2.9642
H 1.9059 2.6019 -3.3348
H 1.9377 1.0955 -5.1653
H 1.7660 -0.3182 -4.1342
H -0.5522 -0.0579 -4.2720
H -0.4083 1.4981 -5.0682
H -0.5282 2.5819 -3.1403
H -2.5638 -2.4346 0.7356
H -2.9757 -0.7538 0.3109
H -3.5397 -3.2594 4.8217

O=C(N[C@@H]1C[C@@H](NOCCO)c2c(Cl)cc(F)cc21)n1ncnn1, C13H14ClFN6O3

Rotational constants (GHz): 0.269, 0.145, 0.108

38
O=C(N[C@@H]1C[C@@H](NOCCO)c2c(Cl)cc(F)cc21)n1ncnn1 C13H14ClFN6O3
O -2.2936 1.2657 1.4217
C -2.3576 0.0689 1.4612
N -1.5472 -0.8264 0.8735
C -0.3928 -0.4155 0.0959
C 0.6847 0.3442 0.8931
C 1.3841 1.2461 -0.1281
N 2.4845 0.5363 -0.7961
O 3.5741 0.4942 0.1461
C 4.2934 -0.7242 -0.0274
C 3.4983 -1.9563 0.3430
O 2.4602 -2.2384 -0.5795
C 0.3111 1.4724 -1.1587
C 0.2463 2.4225 -2.1649
Cl 1.5163 3.5856 -2.3354
C -0.8355 2.4557 -3.0361
C -1.8311 1.5052 -2.8719
F -2.8765 1.5413 -3.7081
C -1.7983 0.5276 -1.8907
C -0.7068 0.5333 -1.0392
N -3.4158 -0.5920 2.2077
N -3.5222 -1.9159 2.3197
C -4.5984 -2.0230 3.0731
N -5.1258 -0.8191 3.4052
N -4.3636 0.0793 2.8489
H -1.7280 -1.8019 1.0417
H 0.0264 -1.3372 -0.3093
H 1.3817 -0.3214 1.3951
H 0.1923 0.9710 1.6344
H 1.7523 2.1723 0.3176
H 2.8244 1.1455 -1.5386
H 5.1516 -0.6238 0.6361
H 4.6506 -0.8015 -1.0582
H 3.0967 -1.8272 1.3539
H 4.1718 -2.8146 0.3595
H 2.2207 -1.3785 -0.9554
H -0.9119 3.1972 -3.8160
H -2.6061 -0.1844 -1.8027
H -5.0104 -2.9632 3.3889

O=C(N[C@@H]1C[C@H](NOCCO)c2c(Cl)cc(F)cc21)n1ncnn1, C13H14ClFN6O3

Rotational constants (GHz): 0.313, 0.160, 0.140

38
O=C(N[C@@H]1C[C@H](NOCCO)c2c(Cl)cc(F)cc21)n1ncnn1 C13H14ClFN6O3
O -2.9752 0.3476 -2.2710
C -2.4114 0.9450 -1.3941
N -1.9973 0.4781 -0.2074
C -2.0170 -0.9588 0.0395
C -1.9069 -1.2520 1.5447
C -0.3965 -1.2759 1.8188
N -0.0005 0.1396 1.9554
O 1.4219 0.2475 1.9531
C 1.8006 1.1328 0.9007
C 3.3053 1.2134 0.9195
O 3.9174 -0.0054 0.5522
C 0.1408 -1.8311 0.5285
C 1.3395 -2.4699 0.2541
Cl 2.4478 -2.8614 1.5239
C 1.6507 -2.8483 -1.0473
C 0.7298 -2.5833 -2.0486
F 1.0391 -2.9516 -3.2974
C -0.4979 -1.9824 -1.8157
C -0.7715 -1.6240 -0.5053
N -2.1178 2.3600 -1.5392
N -1.4119 3.0626 -0.6533
C -1.4071 4.2535 -1.2189
N -2.0792 4.2775 -2.3960
N -2.5230 3.0674 -2.5861
H -1.3611 1.0332 0.3516
H -2.9273 -1.3515 -0.4061
H -2.4379 -0.5172 2.1491
H -2.3265 -2.2363 1.7469
H -0.1094 -1.8724 2.6864
H -0.2599 0.4414 2.8911
H 1.4509 0.7364 -0.0561
H 1.3566 2.1177 1.0667
H 3.6385 1.5407 1.9089
H 3.6266 1.9553 0.1905
H 3.6057 -0.6852 1.1563
H 2.5822 -3.3395 -1.2820
H -1.1966 -1.8144 -2.6223
H -0.9216 5.1109 -0.7913